# Calculated vibrations (isolated molecules, harmonic)

## C=C[C@@H](C=O)O[C@@H]1CCCO1, C8H12O3

Vibrational wavenumbers, cm⁻¹: 36, 65, 98, 109, 128, 158, 217, 262, 313, 371, 390, 455, 598, 605, 638, 653, 785, 870, 877, 902, 931, 943, 951, 972, 980, 1020, 1038, 1049, 1068, 1091, 1114, 1160, 1178, 1210, 1228, 1264, 1268, 1317, 1328, 1343, 1350, 1362, 1386, 1404, 1419, 1446, 1486, 1504, 1538, 1690, 1787, 2936, 3016, 3053, 3059, 3077, 3079, 3100, 3135, 3148, 3161, 3178, 3258
Zero-point energy: 5.242 eV
Entropy at 298.15 K (vibrations below 60 cm^-1 counted as 60): 435.2 J/(mol K)
Rotational constants (GHz): 1.731, 0.831, 0.635

## C=C[C@@H](C=O)O[C@H]1CCCO1, C8H12O3

Vibrational wavenumbers, cm⁻¹: 28, 51, 60, 82, 106, 136, 178, 240, 323, 369, 381, 496, 558, 610, 640, 667, 789, 861, 881, 898, 936, 943, 951, 971, 979, 1020, 1040, 1051, 1066, 1090, 1123, 1150, 1177, 1210, 1235, 1262, 1283, 1318, 1327, 1343, 1345, 1359, 1388, 1405, 1415, 1445, 1487, 1506, 1538, 1689, 1784, 2924, 3050, 3056, 3062, 3079, 3084, 3105, 3135, 3148, 3161, 3179, 3259
Zero-point energy: 5.234 eV
Entropy at 298.15 K (vibrations below 60 cm^-1 counted as 60): 447.2 J/(mol K)
Rotational constants (GHz): 1.801, 0.727, 0.616

## COC[C@@H](C)N, C4H11NO

Vibrational wavenumbers, cm⁻¹: 91, 132, 185, 230, 240, 297, 354, 392, 481, 504, 861, 888, 946, 969, 1018, 1056, 1150, 1162, 1190, 1198, 1242, 1254, 1291, 1366, 1393, 1417, 1448, 1481, 1500, 1501, 1506, 1510, 1522, 1651, 2976, 2980, 2996, 3025, 3038, 3051, 3115, 3122, 3138, 3502, 3589
Zero-point energy: 4.213 eV
Entropy at 298.15 K (vibrations below 60 cm^-1 counted as 60): 355.4 J/(mol K)
Rotational constants (GHz): 7.541, 1.936, 1.655

## C#C[C@@H]1COC[C@@H]2CCOC[C@H]21, C10H14O2

Vibrational wavenumbers, cm⁻¹: 81, 88, 111, 150, 219, 290, 298, 324, 365, 386, 409, 439, 498, 524, 552, 580, 649, 653, 670, 815, 862, 909, 931, 963, 984, 992, 1004, 1042, 1059, 1095, 1110, 1136, 1149, 1165, 1189, 1193, 1223, 1232, 1263, 1290, 1307, 1318, 1326, 1334, 1350, 1370, 1372, 1387, 1395, 1410, 1422, 1423, 1492, 1499, 1508, 1510, 1520, 2169, 2969, 2990, 2992, 3002, 3015, 3029, 3035, 3044, 3086, 3088, 3100, 3116, 3120, 3462
Zero-point energy: 6.140 eV
Entropy at 298.15 K (vibrations below 60 cm^-1 counted as 60): 421.6 J/(mol K)
Rotational constants (GHz): 1.287, 0.856, 0.554